Conformers (calculated, isolated molecules, atoms numbered as in the SMILES, hydrogens last, ±0.004 eV)

**O=C(/C=C/[C@@H](O)c1ccc([N+](=O)[O-])cc1)[N+](=O)[O-]**

conformer	shape	energy above the lowest (eV)
1	O1-C2-C3-C4 -1°; C3-C4-C5-O6 -3°; C4-C5-O6-H22 177°; C4-C5-C7-C8 106°; C9-C10-N11-O12 0°	0.000
2	O1-C2-C3-C4 180°; C3-C4-C5-O6 -3°; C4-C5-O6-H22 176°; C4-C5-C7-C8 111°; C9-C10-N11-O12 1°	0.023
3	O1-C2-C3-C4 1°; C3-C4-C5-O6 -6°; C4-C5-O6-H22 -67°; C4-C5-C7-C8 81°; C9-C10-N11-O12 177°	0.036
4	O1-C2-C3-C4 0°; C3-C4-C5-O6 125°; C4-C5-O6-H22 -60°; C4-C5-C7-C8 -95°; C9-C10-N11-O12 -179°	0.043
5	O1-C2-C3-C4 0°; C3-C4-C5-O6 -140°; C4-C5-O6-H22 -175°; C4-C5-C7-C8 98°; C9-C10-N11-O12 -1°	0.052

**Br[C@@H](C[C@@H]1CO1)c1ccco1**

conformer	shape	energy above the lowest (eV)
1	Br1-C2-C3-C4 -176°; C2-C3-C4-C5 141°; Br1-C2-C7-C8 105°	0.000
2	Br1-C2-C3-C4 -175°; C2-C3-C4-C5 -95°; Br1-C2-C7-C8 107°	0.036
3	Br1-C2-C3-C4 61°; C2-C3-C4-C5 165°; Br1-C2-C7-C8 -108°	0.056
4	Br1-C2-C3-C4 -64°; C2-C3-C4-C5 -89°; Br1-C2-C7-C8 102°	0.057
5	Br1-C2-C3-C4 61°; C2-C3-C4-C5 -98°; Br1-C2-C7-C8 111°	0.086

**C=C[C@@H](C#N)O/C=C\c1ccncc1**

conformer	shape	energy above the lowest (eV)
1	C1-C2-C3-C4 3°; C2-C3-O6-C7 -64°; C3-O6-C7-C8 169°; C7-C8-C9-C10 -175°	0.000
2	C1-C2-C3-C4 0°; C2-C3-O6-C7 -64°; C3-O6-C7-C8 173°; C7-C8-C9-C10 -177°	0.000
3	C1-C2-C3-C4 3°; C2-C3-O6-C7 167°; C3-O6-C7-C8 177°; C7-C8-C9-C10 178°	0.012
4	C1-C2-C3-C4 1°; C2-C3-O6-C7 165°; C3-O6-C7-C8 172°; C7-C8-C9-C10 -2°	0.013
5	C1-C2-C3-C4 3°; C2-C3-O6-C7 170°; C3-O6-C7-C8 -167°; C7-C8-C9-C10 -7°	0.014